Electron affinities of radicals (calculated, gas phase, 298.15 K, machine-learned potential, ±1.8 kJ/mol):

radical       anion          electron affinity (kJ/mol)
C=C[C](S)C=O  C=C[C-](S)C=O  210.1
C=CC([S])C=O  C=CC([S-])C=O  267.0